# Bond strengths (computed, isolated molecules, 298.15 K, ±0.6 kcal/mol)

## COc1ccccc1C(=O)c1ccccc1

bond: radicals formed; bond dissociation enthalpy (kcal/mol)
- C-O: [CH3] + [O]c1ccccc1C(=O)c1ccccc1; 65.6
- C-O: C[O] + O=C(c1[c]cccc1)c1ccccc1; 99.6
- C-C: COc1[c]cccc1 + O=[C]c1ccccc1; 95.4
- C-C: COc1ccccc1[C]=O + [c]1ccccc1; 96.9
- C-H: [CH2]Oc1ccccc1C(=O)c1ccccc1 + [H]; 97.6
- C-H: COc1[c]cccc1C(=O)c1ccccc1 + [H]; 112.4
- C-H: COc1c[c]ccc1C(=O)c1ccccc1 + [H]; 112.5
- C-H: COc1cc[c]cc1C(=O)c1ccccc1 + [H]; 113.8
- C-H: COc1ccc[c]c1C(=O)c1ccccc1 + [H]; 113.9
- C-H: COc1ccccc1C(=O)c1[c]cccc1 + [H]; 112.8
- C-H: COc1ccccc1C(=O)c1c[c]ccc1 + [H]; 112.6
- C-H: COc1ccccc1C(=O)c1cc[c]cc1 + [H]; 112.7

## COc1ccccc1C(C)N(C)CC(F)(F)F

- C-O: [CH3] + CC(c1ccccc1[O])N(C)CC(F)(F)F; 63.2
- C-O: C[O] + CC(c1[c]cccc1)N(C)CC(F)(F)F; 101.3
- C-C: COc1[c]cccc1 + C[CH]N(C)CC(F)(F)F; 94.7
- C-C: COc1ccccc1[CH]N(C)CC(F)(F)F + [CH3]; 73.0
- C-N: C[CH]c1ccccc1OC + C[N]CC(F)(F)F; 66.2
- C-N: COc1ccccc1C(C)[N]CC(F)(F)F + [CH3]; 77.4
- C-N: C[N]C(C)c1ccccc1OC + [CH2]C(F)(F)F; 79.8
- C-C: [CH2]N(C)C(C)c1ccccc1OC + F[C](F)F; 91.1
- C-F: COc1ccccc1C(C)N(C)C[C](F)F + [F]; 127.2
- C-H: [CH2]Oc1ccccc1C(C)N(C)CC(F)(F)F + [H]; 98.3
- C-H: COc1[c]cccc1C(C)N(C)CC(F)(F)F + [H]; 112.2
- C-H: COc1c[c]ccc1C(C)N(C)CC(F)(F)F + [H]; 112.6
- C-H: COc1cc[c]cc1C(C)N(C)CC(F)(F)F + [H]; 113.5
- C-H: COc1ccc[c]c1C(C)N(C)CC(F)(F)F + [H]; 111.8
- C-H: COc1ccccc1[C](C)N(C)CC(F)(F)F + [H]; 87.9
- C-H: [CH2]C(c1ccccc1OC)N(C)CC(F)(F)F + [H]; 101.5
- C-H: [CH2]N(CC(F)(F)F)C(C)c1ccccc1OC + [H]; 93.0
- C-H: COc1ccccc1C(C)N(C)[CH]C(F)(F)F + [H]; 90.3

## COc1ccccc1C=CC(C)=O

- C-O: [CH3] + CC(=O)C=Cc1ccccc1[O]; 62.5
- C-O: C[O] + CC(=O)C=Cc1[c]cccc1; 101.4
- C-C: COc1[c]cccc1 + [CH]=CC(C)=O; 116.9
- C-C: [CH]=Cc1ccccc1OC + C[C]=O; 97.2
- C-C: COc1ccccc1C=C[C]=O + [CH3]; 84.2
- C-H: [CH2]Oc1ccccc1C=CC(C)=O + [H]; 97.9
- C-H: COc1[c]cccc1C=CC(C)=O + [H]; 112.5
- C-H: COc1c[c]ccc1C=CC(C)=O + [H]; 112.7
- C-H: COc1cc[c]cc1C=CC(C)=O + [H]; 113.7
- C-H: COc1ccc[c]c1C=CC(C)=O + [H]; 112.3
- C-H: COc1ccccc1[C]=CC(C)=O + [H]; 102.4
- C-H: COc1ccccc1C=[C]C(C)=O + [H]; 111.5
- C-H: [CH2]C(=O)C=Cc1ccccc1OC + [H]; 96.5